Calculated bond dissociation enthalpies (gas phase, 298.15 K, machine-learned potential, ±1.8 kJ/mol)

OCCC1CCN1:

| bond | radicals formed | bond dissociation enthalpy (kJ/mol) |
| --- | --- | --- |
| C-C | [CH2]O + [CH2]C1CCN1 | 373 |
| C-C | [CH2]CO + [CH]1CCN1 | 378 |
| C-H | O[CH]CC1CCN1 + hydrogen atom, [H] | 386 |
| C-H | OCC[C]1CCN1 + hydrogen atom, [H] | 391 |
| N-H | OCCC1CC[N]1 + hydrogen atom, [H] | 397 |
| C-H | OCCC1C[CH]N1 + hydrogen atom, [H] | 399 |
| C-O | hydroxyl radical, [OH] + [CH2]CC1CCN1 | 406 |
| C-H | OC[CH]C1CCN1 + hydrogen atom, [H] | 416 |
| C-H | OCCC1[CH]CN1 + hydrogen atom, [H] | 423 |
| O-H | [O]CCC1CCN1 + hydrogen atom, [H] | 451 |

SC1CCN1:

| bond | radicals formed | bond dissociation enthalpy (kJ/mol) |
| --- | --- | --- |
| C-S | sulfanyl radical, [SH] + [CH]1CCN1 | 307 |
| S-H | [S]C1CCN1 + hydrogen atom, [H] | 366 |
| C-H | S[C]1CCN1 + hydrogen atom, [H] | 379 |
| C-H | SC1C[CH]N1 + hydrogen atom, [H] | 396 |
| N-H | SC1CC[N]1 + hydrogen atom, [H] | 400 |
| C-H | SC1[CH]CN1 + hydrogen atom, [H] | 423 |

[SiH3]C1CCN1:

| bond | radicals formed | bond dissociation enthalpy (kJ/mol) |
| --- | --- | --- |
| C-Si | [SiH3] + [CH]1CCN1 | 328 |
| C-H | [SiH3][C]1CCN1 + hydrogen atom, [H] | 361 |
| N-H | [SiH3]C1CC[N]1 + hydrogen atom, [H] | 380 |
| Si-H | [SiH2]C1CCN1 + hydrogen atom, [H] | 384 |
| C-H | [SiH3]C1C[CH]N1 + hydrogen atom, [H] | 392 |
| C-H | [SiH3]C1[CH]CN1 + hydrogen atom, [H] | 416 |

c1csc(C2CCN2)c1:

| bond | radicals formed | bond dissociation enthalpy (kJ/mol) |
| --- | --- | --- |
| C-H | c1csc([C]2CCN2)c1 + hydrogen atom, [H] | 338 |
| C-H | [CH]1CC(c2cccs2)N1 + hydrogen atom, [H] | 396 |
| N-H | c1csc(C2CC[N]2)c1 + hydrogen atom, [H] | 401 |
| C-H | [CH]1CNC1c1cccs1 + hydrogen atom, [H] | 429 |
| C-C | [c]1cccs1 + [CH]1CCN1 | 444 |
| C-H | [c]1csc(C2CCN2)c1 + hydrogen atom, [H] | 481 |
| C-H | [c]1ccsc1C1CCN1 + hydrogen atom, [H] | 482 |
| C-H | [c]1ccc(C2CCN2)s1 + hydrogen atom, [H] | 491 |

C1CC(C2CC2)O1:

| bond | radicals formed | bond dissociation enthalpy (kJ/mol) |
| --- | --- | --- |
| C-H | C1C[C](C2CC2)O1 + hydrogen atom, [H] | 391 |
| C-H | [CH]1CC(C2CC2)O1 + hydrogen atom, [H] | 399 |
| C-C | [CH]1CCO1 + [CH]1CC1 | 408 |
| C-H | [CH]1COC1C1CC1 + hydrogen atom, [H] | 428 |
| C-H | C1CC([C]2CC2)O1 + hydrogen atom, [H] | 448 |
| C-H | [CH]1CC1C1CCO1 + hydrogen atom, [H] | 456 |

C1COC1:

| bond | radicals formed | bond dissociation enthalpy (kJ/mol) |
| --- | --- | --- |
| C-H | [CH]1CCO1 + hydrogen atom, [H] | 397 |
| C-H | [CH]1COC1 + hydrogen atom, [H] | 424 |

CC(=O)C1CCO1:

| bond | radicals formed | bond dissociation enthalpy (kJ/mol) |
| --- | --- | --- |
| C-C | acetyl radical, C[C]=O + [CH]1CCO1 | 334 |
| C-H | CC(=O)[C]1CCO1 + hydrogen atom, [H] | 343 |
| C-C | methyl radical, [CH3] + O=[C]C1CCO1 | 358 |
| C-H | [CH2]C(=O)C1CCO1 + hydrogen atom, [H] | 399 |
| C-H | CC(=O)C1C[CH]O1 + hydrogen atom, [H] | 401 |
| C-H | CC(=O)C1[CH]CO1 + hydrogen atom, [H] | 424 |

CC(=O)OC1CCO1:

| bond | radicals formed | bond dissociation enthalpy (kJ/mol) |
| --- | --- | --- |
| C-O | CC([O])=O + [CH]1CCO1 | 383 |
| C-C | methyl radical, [CH3] + O=[C]OC1CCO1 | 391 |
| C-O | acetyl radical, C[C]=O + [O]C1CCO1 | 396 |
| C-H | CC(=O)OC1C[CH]O1 + hydrogen atom, [H] | 407 |
| C-H | CC(=O)O[C]1CCO1 + hydrogen atom, [H] | 409 |
| C-H | [CH2]C(=O)OC1CCO1 + hydrogen atom, [H] | 412 |
| C-H | CC(=O)OC1[CH]CO1 + hydrogen atom, [H] | 433 |